## Calculated enthalpies of isomers (isolated molecules, 298.15 K)

### C17H21N3O2S (±1.4 kJ/mol)

| isomer | enthalpy above the lowest of these (kJ/mol) |
| --- | --- |
| O=S(=O)(Nc1ccc2ncncc2c1)[C@@]12CCCC[C@H]1CCC2 | 14.5 |
| O=S(=O)(Nc1ccc2ncncc2c1)[C@@]12CCCC[C@@H]1CCC2 | 0.0 |

### C15H25F3N2O2 (±4 kJ/mol)

| isomer | enthalpy above the lowest of these (kJ/mol) |
| --- | --- |
| CN[C@@]12C[C@@H](OC(F)(F)F)CC[C@@H](/C=N/O)C[C@@H]1CC[C@H]2C | 142.0 |
| C=C[C@@H]1CN[C@@H]2CNC[C@H]([C@@](C)(COC)COC(F)(F)F)[C@@H]12 | 118.5 |
| C=CN1CO[C@@H](OC(F)(F)F)CC[C@]2(C)CCCCNC[C@@H]12 | 114.6 |
| FC(F)(F)O[C@@H]1CC[C@@H]2[C@@H]1CCO[C@H]2NCN1CCCCC1 | 0.0 |

### C10H19N (±0.9 kJ/mol)

| isomer | enthalpy above the lowest of these (kJ/mol) |
| --- | --- |
| C=C[C@@H]1CCC[C@@H](C(C)C)N1 | 10.4 |
| C=C[C@@H]1CCC[C@H](C(C)C)N1 | 0.0 |

### C8H9N9O2 (±3 kJ/mol)

| isomer | enthalpy above the lowest of these (kJ/mol) |
| --- | --- |
| CCc1nnnc(C(N)=O)c1NC(=O)c1nn[nH]n1 | 22.3 |
| C[C@@H](CC(=O)O)c1nc(Nc2nnn(C#N)n2)n[nH]1 | 0.0 |

### C12H19NO3S (±3 kJ/mol)

| isomer | enthalpy above the lowest of these (kJ/mol) |
| --- | --- |
| CC(=O)[C@@]12C[C@@H]3CC[C@@H]3[C@@H]1NC[C@@H]2S(C)(=O)=O | 98.5 |
| Cc1cc(OCC(C)(C)C)cc(S(C)(=O)=O)n1 | 10.9 |
| CC(C)(C)c1cccc(S(=O)(=O)NCCO)c1 | 0.0 |

### C12H11NO (±1 kJ/mol)

| isomer | enthalpy above the lowest of these (kJ/mol) |
| --- | --- |
| C#C/C=N/C(=O)Cc1ccc(C)cc1 | 0.8 |
| C#C/C=N\C(=O)Cc1ccc(C)cc1 | 0.0 |

### C16H17NO6 (±1.4 kJ/mol)

| isomer | enthalpy above the lowest of these (kJ/mol) |
| --- | --- |
| C=Cc1c(O)cc(C(=O)OC)c(C(=O)[C@@H]2C[C@H]2CO)c1/C=N\O | 21.9 |
| C=Cc1c(O)cc(C(=O)OC)c(C(=O)[C@@H]2C[C@@H]2CO)c1/C=N\O | 18.2 |
| C=Cc1c(O)cc(C(=O)OC)c(C(=O)[C@@H]2C[C@@H]2CO)c1/C=N/O | 3.9 |
| C=Cc1c(O)cc(C(=O)OC)c(C(=O)[C@@H]2C[C@H]2CO)c1/C=N/O | 0.0 |

### C13H16O2 (±3 kJ/mol)

| isomer | enthalpy above the lowest of these (kJ/mol) |
| --- | --- |
| COC[C@@H]1[C@@H]2[C@H](c3ccc(OC)cc3)[C@H]12 | 242.2 |
| COc1ccc([C@@H]2C=C(CCO)C2)cc1 | 113.0 |
| COc1ccc(C2=C[C@@H](CCO)C2)cc1 | 104.4 |
| COc1ccc([C@@H]2CCC=C2CO)cc1 | 18.9 |
| OC[C@@H]1CCC=C[C@H]1Oc1ccccc1 | 0.0 |